**Computed enthalpies of homolysis of CS(=O)(=O)C(=S)Cc1ccncc1 (isolated molecules, 298.15 K, machine-learned potential, ±2 kJ/mol)**

bond,radicals formed,enthalpy of homolysis (kJ/mol)
C-S,methyl radical ([CH3]) + O=[S](=O)C(=S)Cc1ccncc1,296.8
C-S,C[S](=O)=O + S=[C]Cc1ccncc1,259.0
C-C,CS(=O)(=O)[C]=S + [CH2]c1ccncc1,312.7
C-C,[CH2]C(=S)S(C)(=O)=O + [c]1ccncc1,348.2
C-H,[CH2]S(=O)(=O)C(=S)Cc1ccncc1 + hydrogen atom ([H]),435.2
C-H,CS(=O)(=O)C(=S)[CH]c1ccncc1 + hydrogen atom ([H]),325.1
C-H,CS(=O)(=O)C(=S)Cc1[c]cncc1 + hydrogen atom ([H]),479.9
C-H,CS(=O)(=O)C(=S)Cc1c[c]ncc1 + hydrogen atom ([H]),450.3